Calculated electron affinities of radicals (isolated molecules, 298.15 K, machine-learned potential, ±0.02 eV):

radical: anion | electron affinity (eV)
[NH]CC(N)C(=O)OCC=O: [NH-]CC(N)C(=O)OCC=O | 1.485
NC[C](N)C(=O)OCC=O: NC[C-](N)C(=O)OCC=O | 1.495
[NH]C(CN)C(=O)OCBr: [NH-]C(CN)C(=O)OCBr | 1.591
[NH]CC(N)C(=O)OCBr: [NH-]CC(N)C(=O)OCBr | 1.642
[NH]C(CN)C(=O)OCC=O: [NH-]C(CN)C(=O)OCC=O | 1.658
NC[C](N)C(=O)OCC(N)=O: NC[C-](N)C(=O)OCC(N)=O | 1.661
[NH]C(CN)C(=O)OCC(N)=O: [NH-]C(CN)C(=O)OCC(N)=O | 1.679
NC[C](N)C(=O)OCBr: NC[C-](N)C(=O)OCBr | 1.709
NCC(N)C(=O)O[CH]C(N)=O: NCC(N)C(=O)O[CH-]C(N)=O | 1.760
N[C](S)C(=O)OC[N+](=O)[O-]: N[C-](S)C(=O)OC[N+](=O)[O-] | 1.823
NCC(N)C(=O)O[CH]C=O: NCC(N)C(=O)O[CH-]C=O | 2.291
NC([S])C(=O)OC[N+](=O)[O-]: NC([S-])C(=O)OC[N+](=O)[O-] | 2.983
[NH]C(=O)COC(=O)C(N)CN: [NH-]C(=O)COC(=O)C(N)CN | 3.464